## Heats of reaction (computed, isolated molecules, 298.15 K, ±0.7 kcal/mol)

reaction: ΔH (kcal/mol)
N#Cc1nnc(OC(F)(F)F)o1 + C ⇌ C#N + Cc1nnc(OC(F)(F)F)o1: -6.4
N#Cc1nnc(OC(F)(F)F)o1 + O ⇌ NC(=O)c1nnc(OC(F)(F)F)o1: -26.9
N#Cc1nnc[nH]1 + O[N+](=O)[O-] ⇌ N#Cc1nnc([N+](=O)[O-])[nH]1 + O: -19.2
N#Cc1nnc[nH]1 + O ⇌ NC(=O)c1nnc[nH]1: -28.6